## Bond dissociation enthalpy by substituent, computed (gas phase, 298.15 K, ±0.5 kcal/mol)

{"substituent": "fluoro", "molecule": "O=C(O)c1cncc(F)c1", "product": "O=C(O)c1cn[c]c(F)c1 + [H]", "bond_dissociation_enthalpy_kcal_per_mol": 108.5}
{"substituent": "chloro", "molecule": "O=C(O)c1cncc(Cl)c1", "product": "O=C(O)c1cn[c]c(Cl)c1 + [H]", "bond_dissociation_enthalpy_kcal_per_mol": 108.8}
{"substituent": "aminomethyl", "molecule": "NCc1cncc(C(=O)O)c1", "product": "NCc1[c]ncc(C(=O)O)c1 + [H]", "bond_dissociation_enthalpy_kcal_per_mol": 106.9}
{"substituent": "methylsulfonyl", "molecule": "CS(=O)(=O)c1cncc(C(=O)O)c1", "product": "CS(=O)(=O)c1[c]ncc(C(=O)O)c1 + [H]", "bond_dissociation_enthalpy_kcal_per_mol": 108.7}
{"substituent": "acetamido", "molecule": "CC(=O)Nc1cncc(C(=O)O)c1", "product": "CC(=O)Nc1[c]ncc(C(=O)O)c1 + [H]", "bond_dissociation_enthalpy_kcal_per_mol": 106.1}
{"substituent": "cyclopropyl", "molecule": "O=C(O)c1cncc(C2CC2)c1", "product": "O=C(O)c1cn[c]c(C2CC2)c1 + [H]", "bond_dissociation_enthalpy_kcal_per_mol": 107.3}
{"substituent": "ethyl", "molecule": "CCc1cncc(C(=O)O)c1", "product": "CCc1[c]ncc(C(=O)O)c1 + [H]", "bond_dissociation_enthalpy_kcal_per_mol": 107.0}
{"substituent": "hydroxymethyl", "molecule": "O=C(O)c1cncc(CO)c1", "product": "O=C(O)c1cn[c]c(CO)c1 + [H]", "bond_dissociation_enthalpy_kcal_per_mol": 107.0}
{"substituent": "isopropyl", "molecule": "CC(C)c1cncc(C(=O)O)c1", "product": "CC(C)c1[c]ncc(C(=O)O)c1 + [H]", "bond_dissociation_enthalpy_kcal_per_mol": 106.7}
{"substituent": "nitro", "molecule": "O=C(O)c1cncc([N+](=O)[O-])c1", "product": "O=C(O)c1cn[c]c([N+](=O)[O-])c1 + [H]", "bond_dissociation_enthalpy_kcal_per_mol": 109.7}
{"substituent": "acetoxy", "molecule": "CC(=O)Oc1cncc(C(=O)O)c1", "product": "CC(=O)Oc1[c]ncc(C(=O)O)c1 + [H]", "bond_dissociation_enthalpy_kcal_per_mol": 108.1}
{"substituent": "formyl", "molecule": "O=Cc1cncc(C(=O)O)c1", "product": "O=Cc1[c]ncc(C(=O)O)c1 + [H]", "bond_dissociation_enthalpy_kcal_per_mol": 107.7}
{"substituent": "methoxycarbonyl", "molecule": "COC(=O)c1cncc(C(=O)O)c1", "product": "COC(=O)c1[c]ncc(C(=O)O)c1 + [H]", "bond_dissociation_enthalpy_kcal_per_mol": 108.6}
{"substituent": "phenyl", "molecule": "O=C(O)c1cncc(-c2ccccc2)c1", "product": "O=C(O)c1cn[c]c(-c2ccccc2)c1 + [H]", "bond_dissociation_enthalpy_kcal_per_mol": 106.8}
{"substituent": "ethynyl", "molecule": "C#Cc1cncc(C(=O)O)c1", "product": "C#Cc1[c]ncc(C(=O)O)c1 + [H]", "bond_dissociation_enthalpy_kcal_per_mol": 108.5}
{"substituent": "tert-butyl", "molecule": "CC(C)(C)c1cncc(C(=O)O)c1", "product": "CC(C)(C)c1[c]ncc(C(=O)O)c1 + [H]", "bond_dissociation_enthalpy_kcal_per_mol": 105.7}
{"substituent": "carbamoyl", "molecule": "NC(=O)c1cncc(C(=O)O)c1", "product": "NC(=O)c1[c]ncc(C(=O)O)c1 + [H]", "bond_dissociation_enthalpy_kcal_per_mol": 105.1}
{"substituent": "mercapto", "molecule": "O=C(O)c1cncc(S)c1", "product": "O=C(O)c1cn[c]c(S)c1 + [H]", "bond_dissociation_enthalpy_kcal_per_mol": 107.3}
{"substituent": "acetyl", "molecule": "CC(=O)c1cncc(C(=O)O)c1", "product": "CC(=O)c1[c]ncc(C(=O)O)c1 + [H]", "bond_dissociation_enthalpy_kcal_per_mol": 106.6}
{"substituent": "methyl", "molecule": "Cc1cncc(C(=O)O)c1", "product": "Cc1[c]ncc(C(=O)O)c1 + [H]", "bond_dissociation_enthalpy_kcal_per_mol": 107.0}